# Computed bond lengths and angles (gas phase, atoms numbered as in the SMILES, hydrogens last)

## C=CCNC(=O)OCS(C)(=O)=O

bond	length (Å)
C1=C2	1.330
C2-C3	1.502
C3-N4	1.444
N4-C5	1.347
C5=O6	1.208
C5-O7	1.367
O7-C8	1.408
C8-S9	1.794
S9-C10	1.763
S9=O11	1.431
S9=O12	1.433

angle	value (degrees)
C1-C2-C3	125.3
C2-C3-N4	114.2
C3-N4-C5	121.3
N4-C5-O6	126.6
N4-C5-O7	109.3
O6-C5-O7	124.0
C5-O7-C8	115.4
O7-C8-S9	112.2
C8-S9-C10	104.5
C8-S9-O11	108.4
C8-S9-O12	105.0
C10-S9-O11	108.3
C10-S9-O12	108.9
O11-S9-O12	120.7

## C=CCOC(=O)NCC(=O)OC

bond	length (Å)
C1=C2	1.330
C2-C3	1.495
C3-O4	1.428
O4-C5	1.346
C5=O6	1.207
C5-N7	1.369
N7-C8	1.436
C8-C9	1.517
C9=O10	1.203
C9-O11	1.336
O11-C12	1.434

angle	value (degrees)
C1-C2-C3	125.4
C2-C3-O4	112.6
C3-O4-C5	115.3
O4-C5-O6	125.4
O4-C5-N7	109.8
O6-C5-N7	124.7
C5-N7-C8	116.9
N7-C8-C9	112.3
C8-C9-O10	124.7
C8-C9-O11	110.8
O10-C9-O11	124.5
C9-O11-C12	114.5

## C=CCOC(=O)NCC(C)C

bond	length (Å)
C1=C2	1.331
C2-C3	1.489
C3-O4	1.437
O4-C5	1.353
C5=O6	1.211
C5-N7	1.353
N7-C8	1.447
C8-C9	1.526
C9-C10	1.522
C9-C11	1.522

angle	value (degrees)
C1-C2-C3	123.0
C2-C3-O4	107.4
C3-O4-C5	113.9
O4-C5-O6	124.2
O4-C5-N7	110.3
O6-C5-N7	125.4
C5-N7-C8	120.8
N7-C8-C9	114.3
C8-C9-C10	111.4
C8-C9-C11	109.2
C10-C9-C11	111.0

## C=CCOC(=O)NCN(C)C

bond	length (Å)
C1=C2	1.331
C2-C3	1.489
C3-O4	1.437
O4-C5	1.353
C5=O6	1.210
C5-N7	1.355
N7-C8	1.456
C8-N9	1.442
N9-C10	1.450
N9-C11	1.453

angle	value (degrees)
C1-C2-C3	123.1
C2-C3-O4	107.4
C3-O4-C5	114.0
O4-C5-O6	124.1
O4-C5-N7	110.2
O6-C5-N7	125.7
C5-N7-C8	121.9
N7-C8-N9	116.2
C8-N9-C10	112.4
C8-N9-C11	112.5
C10-N9-C11	111.1